## Conformers of CS/C=C/C=N (computed, gas phase, atoms numbered as in the SMILES, hydrogens last, from a machine-learned potential, ±0.004 eV)

conformer: shape | energy above the lowest (eV)
- 1: C1-S2-C3-C4 1°; C3-C4-C5-N6 -180° | 0.000
- 2: C1-S2-C3-C4 180°; C3-C4-C5-N6 -180° | 0.093
- 3: C1-S2-C3-C4 180°; C3-C4-C5-N6 180° | 0.119
- 4: C1-S2-C3-C4 -180°; C3-C4-C5-N6 0° | 0.168
- 5: C1-S2-C3-C4 -168°; C3-C4-C5-N6 23° | 0.242